Computed bond strengths of FC(F)(F)c1ccc(PCCCl)cc1 (isolated molecules, 298.15 K, ±2 kJ/mol)

bond  radicals formed                                   bond dissociation enthalpy (kJ/mol)
C-P   FC(F)(F)c1ccc([PH])cc1 + [CH2]CCl                 285
P-H   FC(F)(F)c1ccc([P]CCCl)cc1 + hydrogen atom ([H])   327
C-Cl  [CH2]CPc1ccc(C(F)(F)F)cc1 + chlorine atom ([Cl])  348
C-C   [CH2]Pc1ccc(C(F)(F)F)cc1 + [CH2]Cl                356
C-P   FC(F)(F)c1cc[c]cc1 + [PH]CCCl                     358
C-H   FC(F)(F)c1ccc(PC[CH]Cl)cc1 + hydrogen atom ([H])  400
C-H   FC(F)(F)c1ccc(P[CH]CCl)cc1 + hydrogen atom ([H])  403
C-C   F[C](F)F + ClCCPc1cc[c]cc1                        461
C-H   FC(F)(F)c1c[c]c(PCCCl)cc1 + hydrogen atom ([H])   471
C-H   FC(F)(F)c1[c]cc(PCCCl)cc1 + hydrogen atom ([H])   477
C-F   fluorine atom ([F]) + F[C](F)c1ccc(PCCCl)cc1      495